## Calculated conformers of CC/C=N/OC(=O)CBr (isolated molecules, atoms numbered as in the SMILES, hydrogens last, from a machine-learned potential, ±0.1 kcal/mol)

{"conformer": "1", "shape": "C1-C2-C3-N4 2°; C3-N4-O5-C6 173°; N4-O5-C6-O7 176°; O5-C6-C8-Br9 -75°", "delta_e_kcal_per_mol": 0.00}
{"conformer": "2", "shape": "C1-C2-C3-N4 117°; C3-N4-O5-C6 171°; N4-O5-C6-O7 174°; O5-C6-C8-Br9 -74°", "delta_e_kcal_per_mol": 0.24}
{"conformer": "3", "shape": "C1-C2-C3-N4 0°; C3-N4-O5-C6 172°; N4-O5-C6-O7 1°; O5-C6-C8-Br9 74°", "delta_e_kcal_per_mol": 0.34}
{"conformer": "4", "shape": "C1-C2-C3-N4 116°; C3-N4-O5-C6 -174°; N4-O5-C6-O7 -176°; O5-C6-C8-Br9 76°", "delta_e_kcal_per_mol": 0.36}
{"conformer": "5", "shape": "C1-C2-C3-N4 -118°; C3-N4-O5-C6 175°; N4-O5-C6-O7 2°; O5-C6-C8-Br9 74°", "delta_e_kcal_per_mol": 0.49}